# Conformers of CN(C)[C@H]1C[C@H](Br)C(=O)O1, computed (isolated molecules, atoms numbered as in the SMILES, hydrogens last, ±0.1 kcal/mol)

conformer	shape	relative energy (kcal/mol)
1	C1-N2-C4-C5 169°	0.00
2	C1-N2-C4-C5 -56°	0.94
3	C1-N2-C4-C5 61°	2.30
4	C1-N2-C4-C5 -168°	2.69
5	C1-N2-C4-C5 -52°	3.53